## Geometry and vibrations, computed (gas phase, Å, at the energy minimum)

### C#CC/C=C\COC=C, C8H10O

Frequencies (harmonic, cm-1): 19, 28, 72, 123, 203, 237, 290, 317, 342, 438, 535, 557, 608, 646, 653, 713, 755, 832, 913, 948, 968, 990, 992, 1010, 1027, 1043, 1136, 1230, 1242, 1265, 1294, 1323, 1349, 1391, 1446, 1456, 1481, 1522, 1678, 1724, 2177, 3016, 3051, 3074, 3108, 3161, 3181, 3182, 3209, 3275, 3465
Zero-point energy: 98.2 kcal/mol
Entropy at 298.15 K (vibrations below 60 cm^-1 counted as 60): 414.6 J/(mol K)
Rotational constants (GHz): 3.716, 0.649, 0.589

19
C#CC/C=C\COC=C
C -2.395 3.055 -1.382
C -2.102 1.888 -1.331
C -1.715 0.476 -1.279
C -0.348 0.251 -1.867
C 0.754 -0.109 -1.208
C 0.877 -0.318 0.262
O 1.317 -1.654 0.477
C 1.547 -1.990 1.768
C 1.405 -1.222 2.850
H -2.660 4.082 -1.422
H -1.768 0.127 -0.250
H -2.444 -0.105 -1.846
H -0.276 0.413 -2.935
H 1.668 -0.251 -1.771
H -0.063 -0.153 0.791
H 1.619 0.372 0.678
H 1.878 -3.016 1.835
H 1.075 -0.197 2.818
H 1.634 -1.651 3.812

### C[C@@H]1CC[C@@]2(C(N)=O)CN[C@H](/C=N\O)S[C@H]12, C10H17N3O2S

Frequencies (harmonic, cm-1): 44, 50, 65, 96, 137, 142, 170, 196, 229, 258, 274, 292, 318, 353, 362, 372, 388, 408, 433, 478, 512, 526, 541, 571, 623, 646, 659, 685, 693, 725, 775, 796, 814, 853, 867, 886, 926, 936, 947, 969, 1006, 1028, 1071, 1082, 1100, 1120, 1129, 1149, 1156, 1176, 1198, 1228, 1238, 1245, 1264, 1295, 1308, 1314, 1329, 1334, 1341, 1352, 1369, 1386, 1402, 1414, 1420, 1482, 1489, 1501, 1506, 1508, 1520, 1621, 1711, 1744, 2994, 3030, 3034, 3046, 3057, 3062, 3086, 3099, 3107, 3112, 3119, 3142, 3180, 3471, 3517, 3652, 3844
Zero-point energy: 174.6 kcal/mol
Entropy at 298.15 K (vibrations below 60 cm^-1 counted as 60): 517.7 J/(mol K)
Rotational constants (GHz): 0.869, 0.345, 0.310

33
C[C@@H]1CC[C@@]2(C(N)=O)CN[C@H](/C=N\O)S[C@H]12
C 1.149 2.093 -1.690
C -0.227 1.888 -1.071
C -0.461 2.798 0.168
C -0.808 1.869 1.346
C -0.099 0.558 0.994
C 1.390 0.701 1.347
N 2.253 -0.194 0.785
O 1.767 1.508 2.178
C -0.657 -0.680 1.716
N -0.239 -1.958 1.153
C -0.591 -2.161 -0.224
C -0.155 -3.520 -0.664
N -0.715 -4.248 -1.549
O -1.836 -3.617 -2.095
S 0.147 -0.935 -1.425
C -0.478 0.485 -0.497
H 1.238 3.116 -2.056
H 1.315 1.420 -2.531
H 1.944 1.935 -0.962
H -0.976 2.083 -1.840
H 0.456 3.340 0.398
H -1.242 3.535 -0.011
H -0.483 2.267 2.302
H -1.883 1.683 1.387
H 2.001 -0.617 -0.098
H 3.227 -0.011 0.966
H -0.380 -0.666 2.770
H -1.748 -0.634 1.659
H 0.755 -2.093 1.294
H -1.670 -2.056 -0.335
H 0.722 -3.960 -0.206
H -2.152 -4.270 -2.723
H -1.564 0.340 -0.488